# Torsional profiles, computed (gas phase, the rest relaxed at each angle, atoms numbered as in the SMILES, hydrogens last, from a machine-learned potential, ±0.4 kJ/mol)

## F[C@@H](C[SiH3])c1ccc(Cl)cc1

F1-C2-C3-Si4 angle (degrees): relative energy (kJ/mol)
- 0: 12.4
- 60: 3.9
- 120: 18.3
- 180: 0.0
- 240: 16.1
- 300: 3.5

## C=C(C)CC(=O)F

C2-C4-C5-O6 angle (degrees): relative energy (kJ/mol)
- 0: 0.0
- 60: 5.3
- 120: 2.9
- 180: 8.0
- 240: 2.9
- 300: 5.3